Enthalpies of homolysis of NS(=O)(=O)C1CCc2ncoc2C1, computed (gas phase, 298.15 K, machine-learned potential, ±2 kJ/mol)

| bond | radicals formed | enthalpy of homolysis (kJ/mol) |
| --- | --- | --- |
| N-S | amino radical, [NH2] + O=[S](=O)C1CCc2ncoc2C1 | 325 |
| C-S | N[S](=O)=O + [CH]1CCc2ncoc2C1 | 312 |
| N-H | [NH]S(=O)(=O)C1CCc2ncoc2C1 + hydrogen atom, [H] | 445 |
| C-H | NS(=O)(=O)[C]1CCc2ncoc2C1 + hydrogen atom, [H] | 411 |
| C-H | NS(=O)(=O)C1[CH]Cc2ncoc2C1 + hydrogen atom, [H] | 417 |
| C-H | NS(=O)(=O)C1C[CH]c2ncoc2C1 + hydrogen atom, [H] | 374 |
| C-H | NS(=O)(=O)C1CCc2n[c]oc2C1 + hydrogen atom, [H] | 497 |
| C-H | NS(=O)(=O)C1[CH]c2ocnc2CC1 + hydrogen atom, [H] | 356 |